Computed bond strengths of COC1C=C1C(F)(F)F (gas phase, 298.15 K, ±0.5 kcal/mol)

{"bond": "C-O", "radicals_formed": "[CH3] + [O]C1C=C1C(F)(F)F", "bond_dissociation_enthalpy_kcal_per_mol": 76.7}
{"bond": "C-O", "radicals_formed": "C[O] + FC(F)(F)C1=C[CH]1", "bond_dissociation_enthalpy_kcal_per_mol": 91.3}
{"bond": "C-C", "radicals_formed": "COC1[C]=C1 + F[C](F)F", "bond_dissociation_enthalpy_kcal_per_mol": 102.4}
{"bond": "C-F", "radicals_formed": "COC1C=C1[C](F)F + [F]", "bond_dissociation_enthalpy_kcal_per_mol": 114.3}
{"bond": "C-H", "radicals_formed": "[CH2]OC1C=C1C(F)(F)F + [H]", "bond_dissociation_enthalpy_kcal_per_mol": 97.0}
{"bond": "C-H", "radicals_formed": "CO[C]1C=C1C(F)(F)F + [H]", "bond_dissociation_enthalpy_kcal_per_mol": 101.5}
{"bond": "C-H", "radicals_formed": "COC1[C]=C1C(F)(F)F + [H]", "bond_dissociation_enthalpy_kcal_per_mol": 108.9}